Dissociation curves of CC(C)CCl and ammonia (N), Cl···N, computed (isolated molecules, molecules kept rigid in the shapes that they have in contact, zero with the same shapes far apart, ±0.4 kJ/mol)

{"distance_angstrom": 3.16, "interaction_energy_kj_per_mol": -8}
{"distance_angstrom": 3.36, "interaction_energy_kj_per_mol": -14}
{"distance_angstrom": 3.56, "interaction_energy_kj_per_mol": -15}
{"distance_angstrom": 3.76, "interaction_energy_kj_per_mol": -14}
{"distance_angstrom": 3.96, "interaction_energy_kj_per_mol": -13}
{"distance_angstrom": 4.26, "interaction_energy_kj_per_mol": -10}
{"distance_angstrom": 4.56, "interaction_energy_kj_per_mol": -8}
{"distance_angstrom": 5.06, "interaction_energy_kj_per_mol": -5}
{"distance_angstrom": 5.56, "interaction_energy_kj_per_mol": -3}
{"distance_angstrom": 6.56, "interaction_energy_kj_per_mol": -2}
{"distance_angstrom": 7.56, "interaction_energy_kj_per_mol": -1}
{"distance_angstrom": 9.56, "interaction_energy_kj_per_mol": 0}